Calculated bond lengths and angles (isolated molecules, atoms numbered as in the SMILES, hydrogens last):

**CC(C)(C)[C@]12CCO[C@@H]1NCN[C@H]2CN**

bond	length (Å)
C1-C2	1.534
C2-C3	1.535
C2-C4	1.537
C2-C5	1.578
C5-C6	1.551
C6-C7	1.555
C7-O8	1.430
O8-C9	1.406
C9-N10	1.437
N10-C11	1.480
C11-N12	1.458
N12-C13	1.469
C13-C14	1.518
C14-N15	1.465
C9-C5	1.539
C13-C5	1.562

angle	value (degrees)
C1-C2-C3	106.1
C1-C2-C4	107.2
C1-C2-C5	114.2
C3-C2-C4	106.8
C3-C2-C5	113.5
C4-C2-C5	108.6
C2-C5-C6	109.3
C2-C5-C9	118.1
C2-C5-C13	110.4
C6-C5-C9	95.2
C6-C5-C13	118.2
C9-C5-C13	105.2
C5-C6-C7	103.9
C6-C7-O8	107.1

**OB(O)[C@H]1CCNC1**

bond	length (Å)
O1-B2	1.355
B2-O3	1.367
B2-C4	1.590
C4-C5	1.560
C5-C6	1.541
C6-N7	1.469
N7-C8	1.465
C8-C4	1.534

angle	value (degrees)
O1-B2-O3	116.6
O1-B2-C4	120.2
O3-B2-C4	123.2
B2-C4-C5	109.7
B2-C4-C8	110.6
C5-C4-C8	102.1
C4-C5-C6	104.8
C5-C6-N7	103.8
C6-N7-C8	104.1
N7-C8-C4	101.1

**CC(=O)O[C@H](CN(C)C)C(N)=O**

bond	length (Å)
C1-C2	1.496
C2=O3	1.201
C2-O4	1.357
O4-C5	1.417
C5-C6	1.525
C6-N7	1.460
N7-C8	1.456
N7-C9	1.457
C5-C10	1.535
C10-N11	1.354
C10=O12	1.213

angle	value (degrees)
C1-C2-O3	126.1
C1-C2-O4	110.5
O3-C2-O4	123.3
C2-O4-C5	115.0
O4-C5-C6	106.4
O4-C5-C10	108.5
C6-C5-C10	113.1
C5-C6-N7	112.2
C6-N7-C8	110.2
C6-N7-C9	111.1
C8-N7-C9	109.7
C5-C10-N11	113.5
C5-C10-O12	121.9
N11-C10-O12	124.6

**C=C(C)C(=S)COC(F)(F)F**

bond	length (Å)
C1=C2	1.345
C2-C3	1.499
C2-C4	1.468
C4=S5	1.630
C4-C6	1.511
C6-O7	1.440
O7-C8	1.338
C8-F9	1.336
C8-F10	1.318
C8-F11	1.342

angle	value (degrees)
C1-C2-C3	121.1
C1-C2-C4	120.6
C3-C2-C4	118.3
C2-C4-S5	122.6
C2-C4-C6	118.9
S5-C4-C6	118.5
C4-C6-O7	107.9
C6-O7-C8	114.6
O7-C8-F9	112.8
O7-C8-F10	108.4
O7-C8-F11	112.2
F9-C8-F10	108.6
F9-C8-F11	106.5
F10-C8-F11	108.2

**CC(=O)Nc1cc([C@H]2CO2)[nH]n1**

bond	length (Å)
C1-C2	1.509
C2=O3	1.215
C2-N4	1.367
N4-C5	1.392
C5:C6	1.410
C6:C7	1.380
C7-C8	1.472
C8-C9	1.466
C9-O10	1.431
C7:N11	1.347
N11:N12	1.348
N12:C5	1.328
O10-C8	1.431

angle	value (degrees)
C1-C2-O3	122.4
C1-C2-N4	114.6
O3-C2-N4	123.0
C2-N4-C5	125.6
N4-C5-C6	129.6
N4-C5-N12	117.6
C6-C5-N12	112.8
C5-C6-C7	103.4
C6-C7-C8	132.2
C6-C7-N11	107.1
C8-C7-N11	120.7
C7-C8-C9	120.9
C7-C8-O10	114.4
C9-C8-O10	59.2